Computed tautomeric equilibria (gas phase, 298.15 K, machine-learned potential, ±0.5 kcal/mol)

tautomer A	tautomer B	ΔH (A to B) (kcal/mol)	ΔG (A to B) (kcal/mol)	B at equilibrium (%)
CC1CC(=[N+]([O-])O)OC1=O	CC1CC([N+](=O)[O-])OC1=O	-16.7	-16.3	>99
CC1=C(O)OC(=[N+]([O-])O)C1	CC1CC([N+](=O)[O-])OC1=O	-37.3	-35.9	>99
CC1C=C([NH+]([O-])O)OC1=O	CC1CC([N+](=O)[O-])OC1=O	-38.6	-37.9	>99
Cc1cc([NH+]([O-])O)oc1O	CC1CC([N+](=O)[O-])OC1=O	-48.5	-46.9	>99